**Bridge cut from gold, Au34, calculated**

Root-mean-square spreads of the atoms along three axes (Å): as cut 5.4 × 3.3 × 1.0, relaxed 3.5 × 2.4 × 1.5

Energy released: 24.0 eV, error not measured

As cut (Å):
Au (-8.11, 0.03, 0.00); Au (-8.12, -0.00, 4.06); Au (-8.09, 0.01, 8.11); Au (-6.06, -0.00, 2.02); Au (-6.04, -0.05, 6.05); Au (-6.07, -0.01, 10.09); Au (-6.07, 2.03, 4.02); Au (-6.04, 2.02, 8.09); Au (-4.03, 0.00, 8.12); Au (-4.06, 2.02, 10.11); Au (-2.02, 0.03, 10.12); Au (-2.02, 2.04, 8.09); Au (-0.01, 0.02, 0.01); Au (0.02, -0.01, 4.03); Au (0.01, 0.02, 8.11); Au (0.01, 2.07, 2.01); Au (-0.02, 2.04, 6.06); Au (0.00, 2.03, 10.12); Au (2.02, 0.00, 2.01); Au (2.04, 0.01, 6.05); Au (2.03, 0.01, 10.13); Au (2.06, 1.99, 8.10); Au (4.02, 0.01, 8.09); Au (4.03, 2.01, 10.12); Au (6.09, -0.02, 1.99); Au (6.06, -0.00, 6.03); Au (6.09, 0.00, 10.13); Au (6.09, 2.00, 4.04); Au (6.07, 2.02, 8.12); Au (8.09, 0.02, 0.02); Au (8.11, -0.01, 4.06); Au (8.09, 0.05, 8.10); Au (8.10, 2.02, 2.00); Au (8.08, 2.00, 6.07)

Relaxed (Å):
Au -5.55 2.91 2.25
Au -4.90 2.19 4.68
Au -5.02 0.08 6.38
Au -3.13 1.96 2.51
Au -3.12 0.00 4.41
Au -3.93 0.26 8.86
Au -2.14 2.68 4.93
Au -3.71 2.37 7.11
Au -2.51 -0.96 6.87
Au -2.62 2.57 9.60
Au -1.25 0.25 8.97
Au -1.05 2.93 7.39
Au 0.87 -1.16 2.66
Au -0.86 -1.38 4.76
Au 0.16 -1.32 7.28
Au -0.77 0.97 3.25
Au 0.51 2.56 5.21
Au 0.07 2.51 9.90
Au 1.93 1.22 3.37
Au 1.75 -1.85 5.15
Au 1.41 0.20 9.15
Au 1.66 2.81 7.64
Au 2.85 -1.43 7.57
Au 2.75 2.37 10.12
Au 3.53 -1.10 3.23
Au 4.36 -2.38 5.55
Au 4.09 0.03 9.51
Au 3.18 2.49 5.42
Au 4.31 2.22 7.89
Au 5.77 -0.36 1.91
Au 5.99 -0.48 4.55
Au 5.30 -0.31 7.13
Au 4.58 1.57 3.33
Au 5.85 1.98 5.73

**Cross cut from potassium bromide, K20Br20**

Root-mean-square spreads of the atoms along three axes (Å): as cut 4.4 × 4.0 × 3.7, relaxed 4.2 × 3.5 × 2.2

Energy released: 10.6 eV, ±2%

**Elephant cut from magnesium oxide, Mg35O35, heated, 1.5 ps at each temperature**

| temperature (K) | bonds left from before heating | pieces | outcome |
| --- | --- | --- | --- |
| 300 | 100% | 1 | holds its shape |
| 700 | 99% | 1 | holds its shape |
| 1100 | 98% | 1 | holds its shape |
| 1600 | 97% | 1 | holds its shape |
| 2200 | 88% | 1 | bends but holds |

**Giraffe cut from table salt, Na31Cl31**

Root-mean-square spreads of the atoms along three axes (Å): as cut 7.1 × 4.2 × 2.0, relaxed 4.4 × 3.9 × 2.1

Energy released: 20.8 eV, ±2%

**Skateboard cut from lithium fluoride, Li23F23**

Root-mean-square spreads of the atoms along three axes (Å): as cut 4.5 × 2.9 × 1.0, relaxed 3.0 × 2.5 × 1.6

Energy released: 16.6 eV, ±2%

**Tree cut from calcium oxide, Ca12O12, heated, 1.5 ps at each temperature**

temperature (K),bonds left from before heating,pieces,outcome
300,100%,1,bends but holds
700,98%,1,bends but holds
1100,86%,1,bends but holds
1600,86%,1,bends but holds
2200,83%,1,rearranges

Relaxed (Å):
O -2.11 -2.46 2.54
Ca -1.66 -3.68 4.24
O -1.78 -2.70 6.19
Ca -2.67 -0.47 3.02
O -2.62 -0.03 5.10
Ca -2.84 -0.74 7.21
Ca -1.55 1.77 5.66
O -2.23 1.43 7.62
O 1.96 -0.79 1.55
Ca 0.12 -1.94 2.07
O 0.42 -3.10 3.93
Ca -0.31 -2.77 7.81
O -1.24 -1.15 8.73
Ca 1.24 1.07 2.41
O -0.58 0.08 3.02
Ca -0.38 -1.07 5.16
O 0.38 0.86 6.26
Ca -0.37 0.76 8.38
Ca 2.24 -3.17 5.14
O 1.31 -1.92 6.63
O 2.83 1.04 3.82
Ca 2.49 0.02 5.75
O 3.64 -1.69 4.70
Ca 3.72 -0.67 2.84